## Computed bond lengths and angles (isolated molecules, atoms numbered as in the SMILES, hydrogens last)

### CC(C)(CCNc1cnoc1)c1cnccc1[N+](=O)[O-]

| bond | length (Å) |
| --- | --- |
| C1-C2 | 1.539 |
| C2-C3 | 1.529 |
| C2-C4 | 1.543 |
| C4-C5 | 1.533 |
| C5-N6 | 1.449 |
| N6-C7 | 1.383 |
| C7:C8 | 1.425 |
| C8:N9 | 1.307 |
| N9:O10 | 1.379 |
| O10:C11 | 1.355 |
| C2-C12 | 1.533 |
| C12:C13 | 1.409 |
| C13:N14 | 1.327 |
| N14:C15 | 1.336 |
| C15:C16 | 1.382 |
| C16:C17 | 1.389 |
| C17-N18 | 1.470 |
| N18=O19 | 1.227 |
| N18-O20 | 1.216 |
| C11:C7 | 1.360 |
| C17:C12 | 1.388 |

| angle | value (degrees) |
| --- | --- |
| C1-C2-C3 | 106.5 |
| C1-C2-C4 | 107.9 |
| C1-C2-C12 | 107.2 |
| C3-C2-C4 | 109.8 |
| C3-C2-C12 | 115.1 |
| C4-C2-C12 | 110.0 |
| C2-C4-C5 | 116.9 |
| C4-C5-N6 | 117.3 |
| C5-N6-C7 | 119.0 |
| N6-C7-C8 | 126.1 |
| N6-C7-C11 | 131.1 |
| C8-C7-C11 | 102.8 |
| C7-C8-N9 | 112.3 |
| C8-N9-O10 | 106.0 |

### N#Cc1ccc(-c2cc(C(N)=O)no2)cc1

| bond | length (Å) |
| --- | --- |
| N1#C2 | 1.158 |
| C2-C3 | 1.434 |
| C3:C4 | 1.395 |
| C4:C5 | 1.385 |
| C5:C6 | 1.397 |
| C6-C7 | 1.457 |
| C7:C8 | 1.360 |
| C8:C9 | 1.414 |
| C9-C10 | 1.492 |
| C10-N11 | 1.349 |
| C10=O12 | 1.215 |
| C9:N13 | 1.310 |
| N13:O14 | 1.380 |
| C6:C15 | 1.397 |
| C15:C16 | 1.384 |
| C16:C3 | 1.397 |
| O14:C7 | 1.353 |

| angle | value (degrees) |
| --- | --- |
| N1-C2-C3 | 179.9 |
| C2-C3-C4 | 119.8 |
| C2-C3-C16 | 119.9 |
| C4-C3-C16 | 120.2 |
| C3-C4-C5 | 119.8 |
| C4-C5-C6 | 120.2 |
| C5-C6-C7 | 120.6 |
| C5-C6-C15 | 119.7 |
| C7-C6-C15 | 119.8 |
| C6-C7-C8 | 133.6 |
| C6-C7-O14 | 116.8 |
| C8-C7-O14 | 109.6 |
| C7-C8-C9 | 103.5 |
| C8-C9-C10 | 126.6 |

### NC[C@@H]1COO1

| bond | length (Å) |
| --- | --- |
| N1-C2 | 1.455 |
| C2-C3 | 1.507 |
| C3-C4 | 1.514 |
| C4-O5 | 1.448 |
| O5-O6 | 1.493 |
| O6-C3 | 1.454 |

| angle | value (degrees) |
| --- | --- |
| N1-C2-C3 | 110.2 |
| C2-C3-C4 | 118.4 |
| C2-C3-O6 | 111.0 |
| C4-C3-O6 | 89.3 |
| C3-C4-O5 | 89.8 |
| C4-O5-O6 | 90.4 |
| O5-O6-C3 | 90.4 |